Conformers (calculated, gas phase, atoms numbered as in the SMILES, hydrogens last, ±0.004 eV)

CS[C@@H]1[C@H](F)O[C@@](Br)(C#N)N1[C@@](O)(Cl)Nc1csnn1:

conformer	shape	relative energy (eV)
1	C1-S2-C3-C4 62°; C7-N11-C12-O13 -35°; N11-C12-O13-H26 177°; N11-C12-N15-C16 56°; C12-N15-C16-C17 26°	0.000
2	C1-S2-C3-C4 -138°; C7-N11-C12-O13 -19°; N11-C12-O13-H26 -170°; N11-C12-N15-C16 -175°; C12-N15-C16-C17 148°; hydrogen bond O13-H···N20 1.90 Å	0.047
3	C1-S2-C3-C4 67°; C7-N11-C12-O13 -38°; N11-C12-O13-H26 -75°; N11-C12-N15-C16 65°; C12-N15-C16-C17 -156°; hydrogen bond O13-H···N20 1.88 Å	0.065
4	C1-S2-C3-C4 70°; C7-N11-C12-O13 167°; N11-C12-O13-H26 50°; N11-C12-N15-C16 69°; C12-N15-C16-C17 159°	0.102
5	C1-S2-C3-C4 -83°; C7-N11-C12-O13 76°; N11-C12-O13-H26 -169°; N11-C12-N15-C16 174°; C12-N15-C16-C17 161°; hydrogen bond O13-H···N20 1.86 Å	0.178

CS[C@@H]1[C@H](F)O[C@@](Br)(C#N)N1[C@](O)(Cl)Nc1csnn1:

conformer	shape	relative energy (eV)
1	C1-S2-C3-C4 69°; C7-N11-C12-O13 -180°; N11-C12-O13-H26 60°; N11-C12-N15-C16 -69°; C12-N15-C16-C17 167°; hydrogen bond O13-H···N20 2.05 Å	0.000
2	C1-S2-C3-C4 57°; C7-N11-C12-O13 70°; N11-C12-O13-H26 170°; N11-C12-N15-C16 178°; C12-N15-C16-C17 -150°; hydrogen bond O13-H···N20 1.91 Å	0.142
3	C1-S2-C3-C4 -74°; C7-N11-C12-O13 180°; N11-C12-O13-H26 175°; N11-C12-N15-C16 -48°; C12-N15-C16-C17 -26°	0.170
4	C1-S2-C3-C4 62°; C7-N11-C12-O13 79°; N11-C12-O13-H26 -176°; N11-C12-N15-C16 54°; C12-N15-C16-C17 22°	0.183

CS[C@@H]1[C@@H](N(C)C)CCC[C@]1(CCO)N(C)C:

conformer	shape	relative energy (eV)
1	C1-S2-C3-C4 -83°; C3-C4-N5-C6 172°; C10-C11-C12-C13 -73°; C11-C12-C13-O14 169°; C12-C13-O14-H39 174°; S2 on C3 axial; N5 on C4 axial; C12 on C11 axial; N15 on C11 equatorial	0.000
2	C1-S2-C3-C4 -91°; C3-C4-N5-C6 -151°; C10-C11-C12-C13 -31°; C11-C12-C13-O14 82°; C12-C13-O14-H39 179°; S2 on C3 equatorial; N5 on C4 equatorial; C12 on C11 equatorial; N15 on C11 axial	0.024
3	C1-S2-C3-C4 -49°; C3-C4-N5-C6 175°; C10-C11-C12-C13 -60°; C11-C12-C13-O14 -84°; C12-C13-O14-H39 -64°; S2 on C3 axial; N5 on C4 axial; C12 on C11 axial; N15 on C11 equatorial	0.049
4	C1-S2-C3-C4 -123°; C3-C4-N5-C6 45°; C10-C11-C12-C13 -34°; C11-C12-C13-O14 84°; C12-C13-O14-H39 -179°; S2 on C3 equatorial; N5 on C4 equatorial; C12 on C11 equatorial; N15 on C11 axial	0.100
5	C1-S2-C3-C4 50°; C3-C4-N5-C6 -90°; C10-C11-C12-C13 -56°; C11-C12-C13-O14 -65°; C12-C13-O14-H39 40°; hydrogen bond O14-H···N15 1.90 Å	0.206

CS[C@@H]1[C@H](N(C)c2nn[nH]n2)CCC[C@H]1[Si](C)(C)C:

conformer	shape	relative energy (eV)
1	C1-S2-C3-C4 -53°; C3-C4-N5-C6 -54°; C4-N5-C7-N8 -19°; C14-C15-Si16-C17 -149°; S2 on C3 equatorial; N5 on C4 axial; Si16 on C15 equatorial	0.000
2	C1-S2-C3-C4 -52°; C3-C4-N5-C6 -45°; C4-N5-C7-N8 171°; C14-C15-Si16-C17 -34°; S2 on C3 equatorial; N5 on C4 axial; Si16 on C15 equatorial	0.013
3	C1-S2-C3-C4 99°; C3-C4-N5-C6 -103°; C4-N5-C7-N8 -5°; C14-C15-Si16-C17 58°; S2 on C3 axial; N5 on C4 equatorial; Si16 on C15 axial	0.035
4	C1-S2-C3-C4 -89°; C3-C4-N5-C6 -101°; C4-N5-C7-N8 -179°; C14-C15-Si16-C17 62°	0.046
5	C1-S2-C3-C4 80°; C3-C4-N5-C6 -75°; C4-N5-C7-N8 -17°; C14-C15-Si16-C17 -153°; S2 on C3 equatorial; N5 on C4 axial; Si16 on C15 equatorial	0.080

CS[C@@H]1[C@@H](CNC(=O)O)N(C(C)=O)C[C@@H]1N:

conformer	shape	relative energy (eV)
1	C1-S2-C3-C4 -140°; C3-C4-C5-N6 77°; C4-C5-N6-C7 -95°; C5-N6-C7-O8 3°; N6-C7-O9-H25 180°	0.000
2	C1-S2-C3-C4 -164°; C3-C4-C5-N6 -167°; C4-C5-N6-C7 163°; C5-N6-C7-O8 -2°; N6-C7-O9-H25 179°; hydrogen bond N6-H···O13 1.95 Å	0.086
3	C1-S2-C3-C4 -153°; C3-C4-C5-N6 -71°; C4-C5-N6-C7 99°; C5-N6-C7-O8 -2°; N6-C7-O9-H25 -180°	0.091
4	C1-S2-C3-C4 -153°; C3-C4-C5-N6 175°; C4-C5-N6-C7 -164°; C5-N6-C7-O8 -3°; N6-C7-O9-H25 179°; hydrogen bond N6-H···O13 1.97 Å	0.093
5	C1-S2-C3-C4 -154°; C3-C4-C5-N6 61°; C4-C5-N6-C7 -96°; C5-N6-C7-O8 3°; N6-C7-O9-H25 180°	0.107

CS[C@@H]1[C@H](N)CN(C(C)=O)[C@@H]1CNC(=O)O:

conformer	shape	relative energy (eV)
1	C1-S2-C3-C4 -176°; C3-C4-N5-H22 175°; C6-N7-C8-C9 2°; N7-C11-C12-N13 95°; C11-C12-N13-C14 100°; hydrogen bond N13-H···O10 2.04 Å	0.000
2	C1-S2-C3-C4 -101°; C3-C4-N5-H22 -47°; C6-N7-C8-C9 -10°; N7-C11-C12-N13 97°; C11-C12-N13-C14 81°; hydrogen bond N13-H···O10 2.08 Å	0.037
3	C1-S2-C3-C4 -98°; C3-C4-N5-H22 -66°; C6-N7-C8-C9 -10°; N7-C11-C12-N13 98°; C11-C12-N13-C14 81°; hydrogen bond N13-H···O10 2.10 Å	0.039
4	C1-S2-C3-C4 -132°; C3-C4-N5-H22 -179°; C6-N7-C8-C9 -10°; N7-C11-C12-N13 103°; C11-C12-N13-C14 82°; hydrogen bond N13-H···O10 2.16 Å	0.062
5	C1-S2-C3-C4 -71°; C3-C4-N5-H22 170°; C6-N7-C8-C9 -9°; N7-C11-C12-N13 72°; C11-C12-N13-C14 174°; hydrogen bond N13-H···O10 1.95 Å	0.063